Computed tautomers (isolated molecules, 298.15 K, machine-learned potential, ±2 kJ/mol)

tautomer A: tautomer B | ΔH (A to B) (kJ/mol) | ΔG (A to B) (kJ/mol)
- NC(O)=C1CC=CCC1: NC(=O)C1CC=CCC1 | -100.1 | -102.2
- N=C(O)C1CC=CCC1: NC(=O)C1CC=CCC1 | -47.1 | -51.7
- N=C(O)C1CCC=CC1Cc1ccccc1: NC(=O)C1CCC=CC1Cc1ccccc1 | -50.2 | -48.3
- NC(O)=C1CCC=CC1Cc1ccccc1: NC(=O)C1CCC=CC1Cc1ccccc1 | -94.1 | -92.9
- OC(O)=C1C=CCCC1C1CO1: O=C(O)C1C=CCCC1C1CO1 | -59.4 | -62.5
- OC(O)=C1C=CCCC1c1ccncc1: O=C(O)C1C=CCCC1c1ccncc1 | -79.2 | -79.1
- OB(O)C1C=CCCC1=C(O)O: O=C(O)C1CCC=CC1B(O)O | -97.1 | -95.9
- OC(O)=CC1C=CCCC1: O=C(O)CC1C=CCCC1 | -102.0 | -103.7
- OC(O)=CC1CC=CCC1: O=C(O)CC1CC=CCC1 | -109.9 | -107.2
- OC(O)=CC1CCC=CC1=C(O)O: O=C(O)CC1CCC=CC1C(=O)O | -171.8 | -175.5
- O=C(O)CC1CCC=CC1=C(O)O: O=C(O)CC1CCC=CC1C(=O)O | -58.2 | -62.7
- O=C(O)C1C=CCCC1C=C(O)O: O=C(O)CC1CCC=CC1C(=O)O | -85.2 | -88.5
- OC=C1CC=CCC1: O=CC1CC=CCC1 | -33.0 | -33.1
- [O-][N+](O)=C1C=CCCC1: O=[N+]([O-])C1C=CCCC1 | -20.5 | -20.5
- [O-][N+](O)=C1CCC=CC1C1CC1: O=[N+]([O-])C1CCC=CC1C1CC1 | -52.8 | -51.9
- C=C(O)N1C=CNC=C1: CC(=O)N1C=CNC=C1 | -105.8 | -105.1